Computed electron affinities of radicals (gas phase, 298.15 K, machine-learned potential, ±0.02 eV)

radical: anion; electron affinity (eV)
CS[CH]C(=O)N(C)CF: CS[CH-]C(=O)N(C)CF; 1.926